## Bonds broken and formed, computed (gas phase, 298.15 K, bond dissociation enthalpies in kJ/mol, from a machine-learned potential, ±1.9 kJ/mol)

C#CCS(C)(=O)=O + hydrogen sulfide, S → CS(=O)(=O)CS + acetylene, C#C; broken C-C in C#CCS(C)(=O)=O 525.2, S-H in hydrogen sulfide, S 380.5; formed C-S in CS(=O)(=O)CS 322.5, C-H in acetylene, C#C 557.2; ΔH 905.7 - 879.7 = 26.0 kJ/mol